Conformers, computed (isolated molecules, atoms numbered as in the SMILES, hydrogens last, from a machine-learned potential, ±0.1 kcal/mol)

CS/C=N/CB(O)O

| conformer | shape | ΔE (kcal/mol) |
| --- | --- | --- |
| 1 | C1-S2-C3-N4 0°; C3-N4-C5-B6 -134°; N4-C5-B6-O7 172°; C5-B6-O7-H15 178°; C5-B6-O8-H16 0°; hydrogen bond O8-H···N4 2.20 Å | 0.00 |
| 2 | C1-S2-C3-N4 -178°; C3-N4-C5-B6 -131°; N4-C5-B6-O7 171°; C5-B6-O7-H15 178°; C5-B6-O8-H16 1°; hydrogen bond O8-H···N4 2.22 Å | 2.73 |
| 3 | C1-S2-C3-N4 -178°; C3-N4-C5-B6 -128°; N4-C5-B6-O7 -10°; C5-B6-O7-H15 0°; C5-B6-O8-H16 -1°; hydrogen bond O7-H···N4 2.22 Å | 5.33 |

16
CS/C=N/CB(O)O conformer 1, 0.00 kcal/mol
C 0.311 -1.362 2.560
S -0.404 -2.512 1.381
C -0.732 -1.433 0.055
N -0.477 -0.191 0.064
C -0.807 0.571 -1.139
B 0.410 1.503 -1.530
O 0.382 2.178 -2.709
O 1.464 1.644 -0.683
H 0.483 -1.925 3.473
H 1.252 -0.970 2.183
H -0.378 -0.543 2.744
H -1.195 -1.945 -0.793
H -1.118 -0.068 -1.973
H -1.658 1.219 -0.908
H 1.160 2.728 -2.824
H 1.305 1.105 0.100

16
CS/C=N/CB(O)O conformer 2, 2.73 kcal/mol
C 2.491 -2.366 -0.865
S 0.712 -2.197 -1.106
C 0.516 -0.535 -0.599
N -0.626 0.008 -0.564
C -0.705 1.394 -0.119
B -1.833 1.534 0.982
O -1.955 2.706 1.661
O -2.686 0.507 1.232
H 2.750 -3.366 -1.205
H 3.035 -1.641 -1.464
H 2.757 -2.270 0.184
H 1.441 -0.013 -0.329
H 0.260 1.783 0.229
H -1.002 2.008 -0.974
H -2.690 2.684 2.277
H -2.465 -0.237 0.660

16
CS/C=N/CB(O)O conformer 3, 5.33 kcal/mol
C -0.301 3.289 1.132
S -0.732 1.667 1.793
C 0.091 0.663 0.624
N 0.019 -0.599 0.677
C 0.714 -1.363 -0.350
B -0.290 -2.395 -1.028
O -1.513 -2.604 -0.492
O 0.033 -3.114 -2.139
H -0.681 3.411 0.122
H -0.780 4.019 1.779
H 0.774 3.448 1.157
H 0.666 1.203 -0.137
H 1.506 -1.940 0.138
H 1.204 -0.715 -1.090
H -1.616 -2.051 0.290
H 0.906 -2.918 -2.476

CS/C=N\CB(O)O

| conformer | shape | ΔE (kcal/mol) |
| --- | --- | --- |
| 1 | C1-S2-C3-N4 180°; C3-N4-C5-B6 180°; N4-C5-B6-O7 -1°; C5-B6-O7-H15 0°; C5-B6-O8-H16 -180°; hydrogen bond O7-H···N4 2.15 Å | 0.00 |
| 2 | C1-S2-C3-N4 -180°; C3-N4-C5-B6 -180°; N4-C5-B6-O7 0°; C5-B6-O7-H15 0°; C5-B6-O8-H16 0°; hydrogen bond O7-H···N4 2.14 Å | 2.44 |
| 3 | C1-S2-C3-N4 -180°; C3-N4-C5-B6 179°; N4-C5-B6-O7 -2°; C5-B6-O7-H15 -180°; C5-B6-O8-H16 0° | 6.58 |

16
CS/C=N\CB(O)O conformer 1, 0.00 kcal/mol
C -0.517 -3.326 0.954
S -0.689 -1.536 1.102
C 0.259 -1.060 -0.298
N 0.465 0.132 -0.677
C -0.133 1.214 0.110
B 0.251 2.605 -0.532
O 1.036 2.643 -1.638
O -0.209 3.755 0.032
H -1.047 -3.760 1.797
H 0.528 -3.617 1.004
H -0.967 -3.680 0.031
H 0.692 -1.884 -0.860
H 0.209 1.159 1.150
H -1.223 1.093 0.153
H 1.252 1.734 -1.882
H 0.091 4.530 -0.447

16
CS/C=N\CB(O)O conformer 2, 2.44 kcal/mol
C -3.137 -1.330 -0.379
S -1.352 -1.356 -0.115
C -1.042 0.372 -0.179
N 0.093 0.921 -0.048
C 1.252 0.055 0.174
B 2.561 0.942 0.321
O 2.459 2.286 0.232
O 3.800 0.415 0.537
H -3.628 -0.737 0.387
H -3.477 -2.359 -0.303
H -3.375 -0.949 -1.368
H -1.921 0.991 -0.343
H 1.090 -0.558 1.071
H 1.348 -0.658 -0.656
H 1.532 2.504 0.078
H 3.799 -0.539 0.591

16
CS/C=N\CB(O)O conformer 3, 6.58 kcal/mol
C 2.568 -1.845 -1.568
S 1.463 -0.453 -1.256
C 0.572 -1.120 0.115
N -0.363 -0.543 0.744
C -0.738 0.792 0.294
B -1.916 1.453 1.109
O -2.530 0.788 2.114
O -2.353 2.719 0.813
H 3.190 -1.566 -2.414
H 2.001 -2.736 -1.822
H 3.203 -2.032 -0.707
H 0.885 -2.117 0.416
H -1.018 0.757 -0.770
H 0.141 1.453 0.329
H -3.228 1.317 2.508
H -1.876 3.133 0.095

CS/C=N/CC#N

| conformer | shape | ΔE (kcal/mol) |
| --- | --- | --- |
| 1 | C1-S2-C3-N4 -1°; C3-N4-C5-C6 -120° | 0.00 |
| 2 | C1-S2-C3-N4 -178°; C3-N4-C5-C6 -118° | 3.59 |
| 3 | C1-S2-C3-N4 -179°; C3-N4-C5-C6 180° | 5.49 |

13
CS/C=N/CC#N conformer 1, 0.00 kcal/mol
C -1.861 -1.538 0.556
S -2.126 0.211 0.870
C -0.558 0.831 0.472
N 0.412 0.103 0.090
C 1.653 0.803 -0.195
C 2.046 0.593 -1.594
N 2.358 0.443 -2.696
H -1.097 -1.926 1.222
H -2.813 -2.027 0.745
H -1.556 -1.687 -0.475
H -0.494 1.917 0.583
H 2.442 0.396 0.437
H 1.594 1.882 -0.015

13
CS/C=N/CC#N conformer 2, 3.59 kcal/mol
C 0.470 -1.754 2.181
S 1.063 -1.688 0.478
C 0.349 -0.179 -0.012
N 0.490 0.252 -1.196
C -0.132 1.532 -1.485
C -1.166 1.379 -2.516
N -1.997 1.273 -3.313
H 0.880 -2.666 2.606
H -0.614 -1.806 2.215
H 0.832 -0.906 2.755
H -0.211 0.354 0.766
H 0.628 2.211 -1.873
H -0.592 1.998 -0.607

13
CS/C=N/CC#N conformer 3, 5.49 kcal/mol
C 0.531 2.820 0.469
S 0.353 1.763 -0.981
C 0.044 0.244 -0.188
N -0.131 -0.814 -0.865
C -0.386 -2.020 -0.084
C -0.573 -3.177 -0.966
N -0.728 -4.110 -1.630
H -0.387 2.850 1.049
H 1.364 2.498 1.088
H 0.740 3.817 0.091
H 0.015 0.286 0.907
H 0.446 -2.242 0.586
H -1.288 -1.916 0.522